## Conformers, computed (gas phase, atoms numbered as in the SMILES, hydrogens last, ±0.4 kJ/mol)

### COC(=O)C[C@H](Br)[Si](C)(C)C

conformer	shape	energy above the lowest (kJ/mol)
1	C1-O2-C3-O4 0°; O2-C3-C5-C6 141°; C3-C5-C6-Br7 -66°; C5-C6-Si8-C9 58°	0.0
2	C1-O2-C3-O4 1°; O2-C3-C5-C6 -146°; C3-C5-C6-Br7 -163°; C5-C6-Si8-C9 -54°	0.9
3	C1-O2-C3-O4 1°; O2-C3-C5-C6 49°; C3-C5-C6-Br7 -173°; C5-C6-Si8-C9 178°	2.1
4	C1-O2-C3-O4 -2°; O2-C3-C5-C6 -50°; C3-C5-C6-Br7 -58°; C5-C6-Si8-C9 -61°	2.3
5	C1-O2-C3-O4 0°; O2-C3-C5-C6 -139°; C3-C5-C6-Br7 68°; C5-C6-Si8-C9 -151°	3.2

### C[Si](C)(C)[P@H]CO

conformer	shape	energy above the lowest (kJ/mol)
1	C1-Si2-P5-C6 -53°; Si2-P5-C6-O7 -41°; P5-C6-O7-H20 -56°	0.0
2	C1-Si2-P5-C6 73°; Si2-P5-C6-O7 -44°; P5-C6-O7-H20 -176°	2.1
3	C1-Si2-P5-C6 -78°; Si2-P5-C6-O7 -61°; P5-C6-O7-H20 49°	5.0
4	C1-Si2-P5-C6 35°; Si2-P5-C6-O7 62°; P5-C6-O7-H20 168°	8.0
5	C1-Si2-P5-C6 44°; Si2-P5-C6-O7 177°; P5-C6-O7-H20 -180°	11.3

### Cc1ccc(/N=C/C=C/Cl)cc1

conformer	shape	energy above the lowest (kJ/mol)
1	C4-C5-N6-C7 -141°; N6-C7-C8-C9 179°	0.0
2	C4-C5-N6-C7 -41°; N6-C7-C8-C9 -5°	8.6

### Cc1ccc(/N=C\C=C\Cl)cc1

conformer	shape	energy above the lowest (kJ/mol)
1	C4-C5-N6-C7 -92°; N6-C7-C8-C9 180°	0.0
2	C4-C5-N6-C7 -85°; N6-C7-C8-C9 -8°	12.8